# Geometry (computed, isolated molecules, Å, at the energy minimum)

## C#C[C@H]1CCN[C@@H](C(N)=O)[C@](O)(OC(=O)c2ccccc2)C1, C16H18N2O4

40
C16H18N2O4
C -1.15 1.75 -2.53
O -0.40 0.04 -0.54
H -0.83 3.28 -3.99
H -0.11 -1.93 2.12
C -1.70 -0.04 -0.87
H -4.91 2.59 -2.88
H 1.92 0.17 0.08
H -1.58 1.26 5.32
C -0.97 0.93 4.51
N 2.50 -1.65 0.90
H -1.13 -2.36 -0.27
H 3.39 0.03 1.69
N 2.92 -2.21 -1.68
O -0.17 -2.29 -0.35
C 2.92 -0.88 2.07
C 2.05 -1.20 -1.51
C 1.84 -0.53 3.09
C 1.70 -0.89 -0.05
H -3.23 3.83 -4.20
C -0.22 -0.95 1.66
H 3.40 -2.56 -0.87
H -4.17 0.78 -1.34
H -1.29 -0.72 1.68
H -0.10 1.47 -2.45
O -2.45 -0.90 -0.46
H 2.03 -2.50 1.17
C -3.46 1.34 -1.92
H 0.81 0.94 1.87
C -2.91 3.05 -3.53
H 2.27 0.17 3.81
C -1.56 2.75 -3.41
H 3.71 -1.44 2.58
C -0.28 0.56 3.59
H 1.55 -1.42 3.65
C -3.86 2.35 -2.78
C -2.10 1.05 -1.79
O 1.58 -0.55 -2.43
H 3.26 -2.39 -2.60
C 0.56 0.08 2.50
C 0.19 -1.06 0.19

Rotational constants (GHz): 0.405, 0.202, 0.157

## C#C[C@H]1CCN[C@@H](C(N)=O)[C@H]1NO, C8H13N3O2

26
C8H13N3O2
N 0.29 0.76 1.67
H -0.65 1.57 -1.47
C 0.54 -0.89 -1.78
H 2.13 0.31 1.80
C -0.51 0.71 0.45
C 1.17 0.46 -1.47
C 0.76 2.66 -0.42
H 1.28 -1.56 -2.23
O 1.35 -0.22 1.59
H -1.81 -0.52 -0.71
N -0.02 -1.55 -0.60
C -1.71 -1.39 1.19
H 0.73 -1.67 0.07
H -0.27 -0.77 -2.51
C 1.28 3.72 -0.17
H -1.39 1.31 0.72
H -1.22 -3.17 0.34
H 1.73 4.66 0.06
N -1.71 -2.73 1.10
C 0.16 1.38 -0.76
O -2.23 -0.77 2.10
H 2.04 0.32 -0.83
C -1.02 -0.68 0.03
H -0.30 0.40 2.41
H 1.51 0.94 -2.39
H -2.15 -3.27 1.82

Rotational constants (GHz): 1.331, 0.617, 0.516

## C#C[C@H]1CCN[C@@H](C(N)=O)[C@@H]1NO, C8H13N3O2

26
C8H13N3O2
C 0.49 -1.58 -1.92
C 0.14 2.12 1.53
C 0.54 3.21 1.85
O 2.17 -0.53 1.18
C -2.27 -0.57 0.34
H -1.85 -1.64 -1.38
O -0.17 -2.36 -2.59
N 1.76 -1.26 -2.22
H 2.76 -1.19 0.80
H -3.33 -0.56 0.10
N 1.89 0.33 0.06
H 2.16 1.25 0.40
C -1.84 0.78 0.88
C 0.45 0.36 -0.16
H 0.29 1.10 -0.95
H 0.87 4.18 2.14
H 2.16 -1.64 -3.06
H 0.10 -1.73 0.15
H -0.08 0.08 1.89
H -2.34 1.00 1.82
C -0.32 0.80 1.10
N -1.53 -0.82 -0.89
H -2.10 1.56 0.16
H -2.09 -1.34 1.10
C -0.10 -0.98 -0.64
H 2.25 -0.57 -1.67

Rotational constants (GHz): 1.173, 0.650, 0.470

## C#C[C@H]1CCN[C@H](C)[C@]1(O)C(=O)c1cc(C)cc2ncoc12, C17H18N2O3

40
C17H18N2O3
C 0.40 -1.69 1.29
C 0.38 -0.54 3.80
C 0.41 -1.92 3.70
C 1.48 0.76 -2.70
C 0.44 -2.49 2.43
H 1.35 2.70 -3.65
H -1.75 1.19 -2.46
H -2.65 1.59 -0.15
H -1.51 -2.01 -4.71
H -1.38 2.80 0.10
C 0.55 -0.30 -2.11
H 2.15 1.12 -1.92
C -1.99 2.29 -0.65
H -2.59 3.05 -1.15
N 0.51 -3.83 2.04
C 0.37 0.24 2.63
C -1.11 1.59 -1.66
C 0.37 -0.30 1.35
C 0.53 -3.77 0.76
O 0.97 1.70 0.29
N -0.20 2.54 -2.28
H -0.36 0.95 5.17
O 0.47 -2.52 0.21
C 0.68 1.93 -3.26
C -0.43 0.33 -1.07
H 0.06 1.58 -4.10
H 2.09 0.30 -3.48
H 0.36 2.96 -1.54
H -1.71 -1.07 -1.48
C 0.36 0.65 0.20
H 0.42 -2.55 4.58
C -0.24 -0.97 -3.15
O -1.43 -0.60 -0.68
H 0.13 -0.56 5.94
C 0.37 0.14 5.14
H 0.59 -4.59 0.06
H 1.14 -1.07 -1.60
H 1.35 0.57 5.36
C -0.93 -1.52 -3.97
H 0.35 1.32 2.71

Rotational constants (GHz): 0.502, 0.223, 0.176

## C#C[C@H]1CCN[C@H](C)[C@@]1(O)C(=O)c1cc(C)cc2ncoc12, C17H18N2O3

40
C17H18N2O3
C -3.41 1.86 -0.45
C 0.81 -0.79 0.42
H -1.39 0.28 -4.11
H -2.97 1.03 -4.35
C 0.81 -2.62 2.21
C 1.68 0.36 -0.18
C 3.70 -0.99 0.47
C 1.58 -1.49 1.55
H -4.13 3.08 2.38
H 2.08 3.16 2.26
H 4.61 -1.46 0.11
C -2.45 0.69 -2.29
C -1.51 0.13 -1.41
H 0.47 -3.34 1.46
H -0.04 -2.25 2.76
O -0.70 -0.06 2.12
H 1.14 0.74 -1.05
N 2.78 -2.04 0.91
N -4.23 2.71 0.30
H -0.78 -0.56 -1.81
H 1.47 -3.15 2.91
H 3.67 0.63 -0.95
H 2.87 -0.84 -1.50
H 3.97 -0.32 1.30
H 1.84 -0.73 2.31
C 1.84 1.46 0.77
C -2.48 1.28 0.41
H 3.23 -2.68 1.54
H -4.14 2.03 -2.46
O -2.71 1.76 1.66
H 1.30 -2.34 -0.55
C -0.51 -0.17 0.93
C -3.77 2.59 1.49
C 1.98 2.36 1.56
C 3.04 -0.19 -0.63
C -2.41 0.32 -3.74
O 0.54 -1.74 -0.60
H -2.86 -0.67 -3.90
C -1.49 0.39 -0.04
C -3.41 1.57 -1.81

Rotational constants (GHz): 0.505, 0.203, 0.181

## C#C[C@H]1CCNC[C@@H](CC(=O)[C@H]2C[C@H]2[N+](=O)[O-])C1, C13H18N2O3

36
C13H18N2O3
H -0.95 -0.11 1.14
O -3.76 2.14 -2.04
H 3.09 -0.67 -0.84
H 1.81 -3.05 0.54
H -0.83 -1.79 -1.55
C -3.81 1.68 0.24
C 0.35 -0.18 -1.21
C -2.62 1.96 1.12
H -0.51 0.36 -1.59
C 1.07 -2.49 -1.39
H 1.51 -2.20 -2.36
H 1.27 -1.06 1.53
C 1.82 -0.37 0.88
N -0.00 -1.58 -1.01
H 2.98 -3.21 -0.76
C 4.99 -1.70 1.50
H 2.39 0.29 1.54
H 0.65 -3.49 -1.52
H 5.86 -1.89 2.07
H -4.62 1.09 0.63
H -0.03 1.12 1.98
H -3.14 3.73 -0.05
C 2.18 -2.57 -0.36
H 1.31 1.42 -0.19
C 4.01 -1.47 0.83
C -3.55 3.06 0.69
H -4.22 3.49 1.42
O -3.14 0.18 -1.35
H 1.14 -0.09 -1.97
C -0.36 0.80 0.98
N -3.55 1.32 -1.17
C 0.83 0.48 0.08
C -1.28 1.87 0.45
H -2.69 1.56 2.12
O -1.00 2.59 -0.48
C 2.80 -1.22 0.05

Rotational constants (GHz): 0.978, 0.205, 0.183